## Geometry, calculated (isolated molecules, Å, at the energy minimum)

### C=C[C@@H](OC/C=C/[S@](C)=O)c1ccc(N)cc1, C13H17NO2S

Rotational constants (GHz): 0.741, 0.172, 0.153

34
C=C[C@@H](OC/C=C/[S@](C)=O)c1ccc(N)cc1 C13H17NO2S
C -3.155 -0.097 -0.417
C 0.890 -0.829 -0.965
O -0.517 -0.637 -0.841
C 2.803 0.696 -0.344
C 3.535 1.428 0.583
H 3.128 0.673 -1.377
C 1.262 0.049 1.366
H -2.790 -1.053 -0.066
H -2.833 1.767 -1.276
H -5.178 -1.983 -0.816
H 2.723 -2.307 0.516
S -4.859 0.280 -0.112
H -0.701 0.827 -2.283
C 1.664 -0.006 0.032
N 3.887 2.168 2.866
C 2.045 -2.889 -0.092
C -5.528 -1.014 -1.168
C -0.922 0.657 -1.221
H 4.446 2.915 2.490
H 3.367 2.468 3.673
H 4.423 1.964 0.272
H 0.372 -0.486 1.671
H 2.152 -3.964 -0.077
C 3.129 1.481 1.916
H 1.653 0.816 3.328
H -6.611 -0.956 -1.096
H -0.372 1.417 -0.653
H -5.197 -0.823 -2.187
C 1.110 -2.310 -0.841
O -5.155 1.570 -0.777
H 1.193 -0.520 -1.976
C 1.979 0.783 2.296
C -2.382 0.826 -0.979
H 0.439 -2.912 -1.443

### C=C[C@@H](OC/C=C\[S@](C)=O)c1ccc(N)cc1, C13H17NO2S

Rotational constants (GHz): 0.492, 0.350, 0.238

34
C=C[C@@H](OC/C=C\[S@](C)=O)c1ccc(N)cc1 C13H17NO2S
S -2.008 1.437 -1.212
C 0.761 -1.418 1.514
H -0.310 2.193 2.340
C 0.600 0.890 0.901
C 0.989 -0.405 0.580
H -0.013 -1.937 3.443
H 3.360 -1.649 -1.649
C -3.600 1.654 -2.017
O -1.498 2.803 -0.935
H -1.004 -1.066 -0.828
C 1.595 -0.722 -0.760
C -0.520 -0.280 -2.770
C 3.825 -1.136 0.332
H 1.048 -2.434 1.273
H -3.479 2.335 -2.856
H -0.801 1.387 4.565
C -1.150 0.891 -2.668
H -0.662 -0.212 4.997
C -0.477 -1.366 -1.737
C 0.004 1.180 2.123
H 4.844 -1.488 0.267
C -0.217 0.167 3.054
H -4.267 2.086 -1.275
H 0.739 1.691 0.185
H 0.045 -0.483 -3.675
O 0.858 -1.742 -1.451
H 1.573 0.194 -1.364
H -3.973 0.685 -2.346
H -0.952 -2.264 -2.130
C 0.167 -1.140 2.733
N -0.877 0.433 4.255
H 3.496 -0.713 1.271
H -1.105 1.647 -3.446
C 3.010 -1.219 -0.717

### C/C(=C/CN)S(C)(=O)=O, C5H11NO2S

Rotational constants (GHz): 1.990, 1.143, 0.926

20
C/C(=C/CN)S(C)(=O)=O C5H11NO2S
H 1.243 1.304 -2.753
H 0.852 1.032 2.574
H -0.156 -2.883 0.478
S -0.346 0.310 -1.395
C -0.165 -0.818 -0.036
H 0.412 -2.553 -1.167
H 1.834 1.152 -1.071
O -0.974 -0.410 -2.464
C -0.311 -2.264 -0.404
N -1.071 1.662 2.103
H -1.555 1.089 2.781
C 1.316 0.652 -1.885
H 0.111 -1.146 1.973
O -0.926 1.538 -0.927
H -1.662 1.732 1.284
H -1.298 -2.461 -0.817
C 0.056 -0.376 1.208
C 0.190 1.041 1.709
H 0.645 1.682 0.959
H 1.804 -0.282 -2.151

### CS(=O)(=O)C=C=CCc1ccc(Cl)cc1, C11H11ClO2S

Rotational constants (GHz): 0.683, 0.333, 0.253

26
CS(=O)(=O)C=C=CCc1ccc(Cl)cc1 C11H11ClO2S
H 1.370 -2.137 -2.644
H 2.926 1.143 -0.002
H 2.646 0.104 -2.157
S -1.678 -2.233 0.460
C -0.817 2.091 0.028
H 2.032 2.587 1.803
C -0.310 1.276 -0.975
C 1.384 2.217 1.022
C 1.876 1.407 0.004
H 1.151 0.306 -3.044
C 0.677 -1.870 -0.726
C -1.956 -1.068 1.756
H 0.597 -2.672 1.229
C 1.198 -1.432 -1.839
H -1.481 -1.430 2.664
C 0.084 -2.274 0.364
C 1.041 0.930 -1.002
H -1.558 -0.102 1.455
O -2.118 -3.517 0.922
C 1.561 0.015 -2.075
H -0.979 0.890 -1.733
C 0.037 2.552 1.023
H -3.035 -1.019 1.889
O -2.193 -1.683 -0.758
H -1.862 2.365 0.046
Cl -0.592 3.553 2.288

### CCCC(=O)OC(=O)CP(C)C, C8H15O3P

Rotational constants (GHz): 1.826, 0.373, 0.363

27
CCCC(=O)OC(=O)CP(C)C C8H15O3P
H 2.682 -1.749 3.857
C 2.244 -1.032 1.864
C -0.127 1.503 -1.979
O 0.270 0.410 0.088
C -0.031 -0.667 0.911
H 3.098 -0.057 3.598
C 3.084 -1.042 3.132
H 2.249 -2.022 1.404
H -1.784 0.145 -4.212
O 0.437 -0.824 -1.805
O -0.863 -1.474 0.630
H 0.384 1.534 -2.939
H 4.112 -1.329 2.918
H 0.347 -1.305 2.877
C -2.685 1.259 -0.712
P -1.951 1.681 -2.341
H -3.768 1.328 -0.811
C -2.268 0.114 -3.237
H -3.343 0.034 -3.398
H -2.427 0.257 -0.371
C 0.798 -0.626 2.157
H 0.777 0.387 2.561
H 2.669 -0.341 1.135
C 0.217 0.231 -1.289
H 0.172 2.360 -1.379
H -2.371 1.988 0.035
H -1.920 -0.764 -2.694

### NC(=O)C[C@@](N)(O)OC(F)(F)F, C4H7F3N2O3

Rotational constants (GHz): 1.429, 0.689, 0.602

19
NC(=O)C[C@@](N)(O)OC(F)(F)F C4H7F3N2O3
C -1.119 -0.437 -0.450
C -0.715 -1.671 0.328
H -1.639 2.170 -0.517
C 2.097 1.011 0.161
H -2.169 -0.232 -0.237
H -1.001 -0.573 -1.522
H -0.685 -2.816 -1.379
H -0.103 2.701 -0.551
F 1.960 2.339 0.268
H -0.325 -3.645 0.097
F 2.345 0.541 1.380
F 3.168 0.772 -0.585
O -0.509 -1.637 1.533
O -0.374 1.022 1.327
N -0.632 -2.816 -0.380
H -0.348 0.155 1.775
C -0.302 0.778 -0.025
N -0.698 1.918 -0.792
O 1.050 0.419 -0.432